## Geometry, computed (isolated molecules, Å, at the energy minimum)

19
C4H10O3S2
S -1.920 3.111 -0.850
H -0.457 -0.544 1.222
C -0.605 0.697 -0.533
C -0.894 2.015 0.169
H -0.992 3.362 -1.781
H 1.643 -2.205 1.534
H 2.029 0.080 0.174
H 1.536 -3.644 0.478
O 1.991 -1.299 -1.111
O -1.792 0.014 -0.869
S 0.660 -1.738 -0.582
H -1.483 1.827 1.067
H 0.027 2.513 0.454
H -2.358 0.643 -1.329
H 0.004 0.892 -1.426
O 1.355 0.330 0.841
C 1.013 -2.765 0.846
H 0.073 -3.056 1.311
C 0.171 -0.234 0.384

Structure: C[S@](=O)[C@@H](O)[C@@H](O)CS